## Electron affinities of radicals, calculated (isolated molecules, 298.15 K, from a machine-learned potential, ±1.9 kJ/mol)

radical: anion, electron affinity (kJ/mol)
[N-]=[N+]=N[CH]C(=O)OCF: [N-]=[N+]=N[CH-]C(=O)OCF, 199.6
CCSSCCC[O]: CCSSCCC[O-], 208.0
COCOC([O])=O: COCOC(=O)[O-], 372.9